Proton affinities, calculated (gas phase, 298.15 K, machine-learned potential, ±0.5 kcal/mol)

OCC(CCCl)Cc1ccccc1:

ion formed	atom	proton affinity (kcal/mol)
[OH2+]CC(CCCl)Cc1ccccc1	O	199.4

OCC(CCCl)c1ccccc1:

ion formed	atom	proton affinity (kcal/mol)
[OH2+]CC(CCCl)c1ccccc1	O	198.6

OCCCC(CF)Cc1ccccc1:

ion formed	atom	proton affinity (kcal/mol)
[OH2+]CCCC(CF)Cc1ccccc1	O	202.7

SCCC(Br)CBr:

ion formed	atom	proton affinity (kcal/mol)
[SH2+]CCC(Br)CBr	S	189.5

SCCC(CCl)C1CC1:

ion formed	atom	proton affinity (kcal/mol)
[SH2+]CCC(CCl)C1CC1	S	194.5

C#CC(CN)CN:

ion formed	atom	proton affinity (kcal/mol)
C#CC(CN)C[NH3+]	N	233.6

C#CCC(C)CN:

ion formed	atom	proton affinity (kcal/mol)
C#CCC(C)C[NH3+]	N	225.0

C#CCC(CN)CC#CC:

ion formed	atom	proton affinity (kcal/mol)
C#CCC(C[NH3+])CC#CC	N	229.7

C#CCC(CN)CS(C)=O:

ion formed	atom	proton affinity (kcal/mol)
C#CCC(C[NH3+])CS(C)=O	N	234.7

C#CCC(CN)c1ccc([N+](=O)[O-])cc1:

ion formed	atom	proton affinity (kcal/mol)
C#CCC(C[NH3+])c1ccc([N+](=O)[O-])cc1	N	220.6

C#CCC(F)CN:

ion formed	atom	proton affinity (kcal/mol)
C#CCC(F)C[NH3+]	N	219.7